Conformers of CN(C)CSCC=O, calculated (isolated molecules, atoms numbered as in the SMILES, hydrogens last, machine-learned potential, ±0.004 eV)

conformer	shape	relative energy (eV)
1	C1-N2-C4-S5 -64°; N2-C4-S5-C6 -95°; C4-S5-C6-C7 -68°; S5-C6-C7-O8 106°	0.000
2	C1-N2-C4-S5 -75°; N2-C4-S5-C6 -64°; C4-S5-C6-C7 -72°; S5-C6-C7-O8 102°	0.003
3	C1-N2-C4-S5 78°; N2-C4-S5-C6 65°; C4-S5-C6-C7 -62°; S5-C6-C7-O8 139°	0.014
4	C1-N2-C4-S5 62°; N2-C4-S5-C6 124°; C4-S5-C6-C7 -69°; S5-C6-C7-O8 108°	0.030
5	C1-N2-C4-S5 166°; N2-C4-S5-C6 -62°; C4-S5-C6-C7 94°; S5-C6-C7-O8 122°	0.072

19
CN(C)CSCC=O conformer 1, 0.000 eV
C 1.962 1.291 0.850
N 0.853 1.210 -0.082
C 1.186 0.384 -1.227
C -0.378 0.846 0.548
S -0.467 -0.835 1.329
C -1.214 -1.801 -0.015
C -2.618 -1.308 -0.188
O -2.972 -0.620 -1.118
H 1.703 1.962 1.668
H 2.228 0.312 1.270
H 2.832 1.695 0.336
H 2.032 0.824 -1.750
H 0.337 0.345 -1.909
H 1.457 -0.641 -0.936
H -1.196 0.905 -0.168
H -0.573 1.531 1.370
H -1.207 -2.834 0.330
H -0.654 -1.709 -0.942
H -3.311 -1.558 0.633

19
CN(C)CSCC=O conformer 2, 0.003 eV
C -0.498 -1.732 -1.256
N -0.121 -0.387 -0.860
C 0.352 0.382 -1.999
C 0.868 -0.398 0.191
S 0.169 -0.826 1.806
C -0.921 0.611 1.982
C -0.033 1.788 2.251
O 0.265 2.604 1.410
H 0.349 -2.286 -1.688
H -0.865 -2.278 -0.390
H -1.292 -1.681 -1.998
H 0.576 1.400 -1.682
H -0.430 0.419 -2.755
H 1.253 -0.053 -2.457
H 1.317 0.592 0.261
H 1.670 -1.132 0.026
H -1.489 0.741 1.064
H -1.573 0.404 2.829
H 0.403 1.831 3.263

19
CN(C)CSCC=O conformer 3, 0.014 eV
C 0.452 1.086 -1.535
N -0.308 0.401 -0.507
C -1.640 0.958 -0.358
C -0.336 -1.027 -0.719
S 1.205 -1.808 -0.190
C 1.051 -1.433 1.565
C 1.019 0.045 1.879
O 0.281 0.518 2.707
H 1.445 0.647 -1.603
H -0.032 1.016 -2.521
H 0.553 2.138 -1.274
H -1.557 2.019 -0.131
H -2.251 0.845 -1.265
H -2.147 0.472 0.473
H -0.480 -1.312 -1.770
H -1.150 -1.456 -0.134
H 1.947 -1.850 2.031
H 0.176 -1.915 2.000
H 1.771 0.655 1.352

19
CN(C)CSCC=O conformer 4, 0.030 eV
C -0.478 0.476 2.368
N -0.202 1.007 1.047
C -1.377 0.978 0.197
C 0.958 0.431 0.452
S 0.899 -1.414 0.148
C 1.233 -1.447 -1.636
C 0.047 -0.859 -2.337
O 0.053 0.232 -2.857
H 0.413 0.560 2.989
H -1.276 1.056 2.829
H -0.789 -0.577 2.340
H -1.742 -0.044 0.023
H -2.171 1.549 0.675
H -1.148 1.433 -0.764
H 1.811 0.591 1.106
H 1.148 0.888 -0.518
H 1.353 -2.499 -1.893
H 2.140 -0.896 -1.876
H -0.873 -1.465 -2.293